**Electron affinities of radicals, computed (isolated molecules, 298.15 K, from a machine-learned potential, ±0.5 kcal/mol)**

{"radical": "COOCCC[O]", "anion": "COOCCC[O-]", "electron_affinity_kcal_per_mol": 46.8}
{"radical": "C=COC(C=CC(C)C)C[O]", "anion": "C=COC(C=CC(C)C)C[O-]", "electron_affinity_kcal_per_mol": 52.6}
{"radical": "COCC(O)(O)[CH]C(N)=O", "anion": "COCC(O)(O)[CH-]C(N)=O", "electron_affinity_kcal_per_mol": 52.9}
{"radical": "CCC1=Nc2ccc(C)cc2[N]1", "anion": "CCc1nc2ccc(C)cc2[n-]1", "electron_affinity_kcal_per_mol": 68.0}
{"radical": "COCC([O])(O)CC(N)=O", "anion": "COCC([O-])(O)CC(N)=O", "electron_affinity_kcal_per_mol": 72.9}
{"radical": "[C]#CCSCCc1ccccc1", "anion": "[C-]#CCSCCc1ccccc1", "electron_affinity_kcal_per_mol": 78.9}
{"radical": "COCC(O)(O)CC([NH])=O", "anion": "COCC(O)(O)CC([NH-])=O", "electron_affinity_kcal_per_mol": 81.3}